**Electron affinities of radicals (calculated, isolated molecules, 298.15 K, from a machine-learned potential, ±0.4 kcal/mol)**

{"radical": "[O]CCCCS", "anion": "[O-]CCCCS", "electron_affinity_kcal_per_mol": 48.4}
{"radical": "OCCCC[S]", "anion": "OCCCC[S-]", "electron_affinity_kcal_per_mol": 50.1}